A relaxed molecule: calculated positions (Å); atoms in no particular order

19
C6H11NO
C 0.259 2.898 -1.211
H -2.022 -2.195 0.368
H 2.192 0.439 -0.604
O 0.905 -1.570 0.009
H -1.407 0.547 0.727
H 0.075 -3.354 0.470
H 0.559 -2.372 1.876
H -0.048 2.561 -2.193
H -1.606 -1.510 1.940
C -0.948 -0.310 0.241
N 0.509 -0.220 0.365
C 0.105 -2.350 0.883
C 0.833 2.064 -0.346
H 0.088 3.936 -0.966
C -1.261 -1.646 0.918
H 0.761 0.363 -1.649
H 1.129 2.416 0.635
C 1.120 0.628 -0.646
H -1.241 -0.327 -0.816

Bonds of each atom but hydrogen, with their lengths:
C1: H8 1.083, C13 1.332, H14 1.080
O4: N11 1.451, C12 1.419
C10: H5 1.087, N11 1.465, C15 1.530, H19 1.097
N11: O4 1.451, C10 1.465, C18 1.454
C12: O4 1.419, H6 1.086, H7 1.092, C15 1.537
C13: C1 1.332, H17 1.083, C18 1.495
C15: H2 1.088, H9 1.087, C10 1.530, C12 1.537
C18: H3 1.089, N11 1.454, C13 1.495, H16 1.098

Double bond: C1=C13

SMILES: C=CCN1CCCO1

Atoms in the order of the SMILES: C1, C13, C18, N11, C10, C15, C12, O4